## Bond dissociation enthalpy by substituent, computed (isolated molecules, 298.15 K, machine-learned potential, ±0.5 kcal/mol)

{"substituent": "hydroxy", "molecule": "OCC(CO)B(O)O", "product": "O[CH]C(CO)B(O)O + [H]", "bond_dissociation_enthalpy_kcal_per_mol": 93.7}
{"substituent": "2-furyl", "molecule": "OCC(Cc1ccco1)B(O)O", "product": "O[CH]C(Cc1ccco1)B(O)O + [H]", "bond_dissociation_enthalpy_kcal_per_mol": 94.7}
{"substituent": "trimethylsilyl", "molecule": "C[Si](C)(C)CC(CO)B(O)O", "product": "C[Si](C)(C)CC([CH]O)B(O)O + [H]", "bond_dissociation_enthalpy_kcal_per_mol": 94.7}
{"substituent": "cyanomethyl", "molecule": "N#CCCC(CO)B(O)O", "product": "N#CCCC([CH]O)B(O)O + [H]", "bond_dissociation_enthalpy_kcal_per_mol": 95.0}
{"substituent": "H", "molecule": "CC(CO)B(O)O", "product": "CC([CH]O)B(O)O + [H]", "bond_dissociation_enthalpy_kcal_per_mol": 95.4}
{"substituent": "amino", "molecule": "NCC(CO)B(O)O", "product": "NCC([CH]O)B(O)O + [H]", "bond_dissociation_enthalpy_kcal_per_mol": 96.2}